Computed conformers of C#C[C@@H]1CC[C@@H]2C[C@H](C#N)C[C@H](P(C)C)S[C@H]2N1 (isolated molecules, atoms numbered as in the SMILES, hydrogens last, ±0.4 kJ/mol)

| conformer | shape | ΔE (kJ/mol) |
| --- | --- | --- |
| 1 | C11-C12-P13-C14 -82°; C2 on C3 axial; C7 on C6 equatorial; S16 on C17 equatorial | 0.00 |
| 2 | C11-C12-P13-C14 164°; C2 on C3 axial; C7 on C6 equatorial; S16 on C17 equatorial | 6.49 |
| 3 | C11-C12-P13-C14 162° | 7.33 |
| 4 | C11-C12-P13-C14 45°; C2 on C3 axial; C7 on C6 equatorial; S16 on C17 equatorial | 7.45 |
| 5 | C11-C12-P13-C14 63° | 9.41 |